## Deprotonation enthalpies of C#CC1NC1C(=O)O (calculated, isolated molecules, 298.15 K, ±0.5 kcal/mol)

ion formed: atom | deprotonation enthalpy (kcal/mol)
C#CC1NC1C(=O)[O-]: O | 332.8
[C-]#CC1NC1C(=O)O: C | 362.2
C#CC1N[C-]1C(=O)O: C | 372.1